Bonds broken and formed, calculated (gas phase, 298.15 K, bond dissociation enthalpies in kJ/mol, from a machine-learned potential, ±2 kJ/mol)

CC(C)C1CCN(Cl)CC1 + hydrogen, [H][H] -> CCC1CCN(Cl)CC1 + methane, C
Broken: C-C in CC(C)C1CCN(Cl)CC1 365.7, H-H in hydrogen, [H][H] 435.4
Formed: C-H in CCC1CCN(Cl)CC1 413.5, C-H in methane, C 438.0
ΔH = 801.1 - 851.5 = -50.4 kJ/mol